**Computed enthalpies of isomers (gas phase, 298.15 K)**

**C14H24 (±1 kJ/mol)**

isomer: relative enthalpy (kJ/mol)
CC[C@@H]1CC[C@H](C2CC2)[C@@H](C2CC2)C1: 21.0
CC[C@@H]1CC[C@@H](C2CC2)[C@@H](C2CC2)C1: 4.0
CC[C@@H]1CC[C@@H](C2CC2)[C@H](C2CC2)C1: 0.0
CC[C@@H]1CC[C@H](C2CC2)[C@H](C2CC2)C1: 4.0

**C6H10F3NO (±0.9 kJ/mol)**

N[C@@H]1CCC[C@H]1OC(F)(F)F: 0.3
N[C@@H]1CCC[C@@H]1OC(F)(F)F: 0.0

**C7H10F3N3 (±2 kJ/mol)**

Cc1[nH]c(NN)c(C)c1C(F)(F)F: 76.2
CC[C@@H](C)c1n[nH]c(C(F)(F)F)n1: 0.0
N#CCN[C@@]1(CN)C[C@@H]1C(F)(F)F: 118.6

**C13H22N4O4S2 (±1.4 kJ/mol)**

COC(=O)[C@@]1(N(C)OC(C)C)SCC[C@H]1COc1snnc1N: 0.0
COC(=O)[C@@]1(N(C)OC(C)C)SCC[C@@H]1COc1snnc1N: 8.6

**C8H13NO (±0.8 kJ/mol)**

O=C[C@@H]1CC[C@H]2NC[C@@H]2C1: 31.6
O=C[C@@H]1CC[C@H]2NC[C@H]2C1: 0.0
O=C[C@@H]1CC[C@@H]2NC[C@@H]2C1: 0.0
O=C[C@@H]1CC[C@@H]2NC[C@H]2C1: 32.6

**C8H12O2S (±0.9 kJ/mol)**

O=C(O)C[C@@H]1C=CCC[C@H]1S: 0.0
O=C(O)C[C@@H]1C=CCC[C@@H]1S: 3.8